# Reaction energies (calculated, gas phase, 298.15 K, machine-learned potential, ±0.03 eV)

reaction,type,ΔH (eV)
CCOc1nnc[nH]1 + ClCl (chlorine) ⇌ CCOc1nnc(Cl)[nH]1 + Cl (hydrogen chloride),chlorination of the aromatic ring,-1.138
CCOc1nnc[nH]1 + ClCl (chlorine) ⇌ CC(Cl)Oc1nnc[nH]1 + Cl (hydrogen chloride),chlorination of a saturated carbon,-1.319